## Bond dissociation enthalpies of COC(Cc1ccccc1)=NO, computed (isolated molecules, 298.15 K, ±0.02 eV)

{"bond": "C-O", "radicals_formed": "methyl radical, [CH3] + [O]C(Cc1ccccc1)=NO", "bond_dissociation_enthalpy_ev": 2.753}
{"bond": "C-O", "radicals_formed": "methoxy radical, C[O] + ON=[C]Cc1ccccc1", "bond_dissociation_enthalpy_ev": 4.329}
{"bond": "C-C", "radicals_formed": "CO[C]=NO + benzyl radical, [CH2]c1ccccc1", "bond_dissociation_enthalpy_ev": 3.904}
{"bond": "C-C", "radicals_formed": "[CH2]C(=NO)OC + phenyl radical, [c]1ccccc1", "bond_dissociation_enthalpy_ev": 4.053}
{"bond": "N-O", "radicals_formed": "COC(=[N])Cc1ccccc1 + hydroxyl radical, [OH]", "bond_dissociation_enthalpy_ev": 2.716}
{"bond": "C-H", "radicals_formed": "[CH2]OC(Cc1ccccc1)=NO + hydrogen atom, [H]", "bond_dissociation_enthalpy_ev": 4.316}
{"bond": "C-H", "radicals_formed": "COC([CH]c1ccccc1)=NO + hydrogen atom, [H]", "bond_dissociation_enthalpy_ev": 3.783}
{"bond": "C-H", "radicals_formed": "COC(Cc1[c]cccc1)=NO + hydrogen atom, [H]", "bond_dissociation_enthalpy_ev": 4.894}
{"bond": "C-H", "radicals_formed": "COC(Cc1c[c]ccc1)=NO + hydrogen atom, [H]", "bond_dissociation_enthalpy_ev": 4.879}
{"bond": "C-H", "radicals_formed": "COC(Cc1cc[c]cc1)=NO + hydrogen atom, [H]", "bond_dissociation_enthalpy_ev": 4.892}
{"bond": "O-H", "radicals_formed": "COC(Cc1ccccc1)=N[O] + hydrogen atom, [H]", "bond_dissociation_enthalpy_ev": 3.854}